Bonds broken and formed (computed, isolated molecules, 298.15 K, bond dissociation enthalpies in kcal/mol, from a machine-learned potential, ±0.5 kcal/mol)

COCC(=O)CC(C)=O + N -> COCC(=O)CN + CC=O; broken C-C in COCC(=O)CC(C)=O 77.1, N-H in N 107.2; formed C-N in COCC(=O)CN 79.7, C-H in CC=O 89.1; ΔH 184.3 - 168.8 = 15.5 kcal/mol

C=C(C)CC#CC(C)C + OO -> C=C(C)CO + CC(C)C#CO; broken C-C in C=C(C)CC#CC(C)C 111.1, O-O in OO 50.1; formed C-O in C=C(C)CO 80.8, C-O in CC(C)C#CO 120.3; ΔH 161.2 - 201.1 = -39.9 kcal/mol